Deprotonation enthalpies, computed (isolated molecules, 298.15 K, machine-learned potential, ±0.02 eV):

**COCN(C)C(=O)Cc1ccccc1**

ion formed	atom	deprotonation enthalpy (eV)
COCN(C)C(=O)[CH-]c1ccccc1	C	15.287

**CCCSCC(=O)O**

ion formed	atom	deprotonation enthalpy (eV)
CCCSCC(=O)[O-]	O	14.708
CCCS[CH-]C(=O)O	C	15.418

**CCC(CC=O)C(C)C**

ion formed	atom	deprotonation enthalpy (eV)
CCC([CH-]C=O)C(C)C	C	15.622

**C#CC=CBr**

ion formed	atom	deprotonation enthalpy (eV)
[C-]#CC=CBr	C	15.911